Calculated positions (Å), relaxed molecules. Atoms in no particular order

31
C12H15NO3
C -2.462 -0.258 0.611
H 1.991 1.928 -2.062
C 1.501 1.557 -0.050
H 1.107 -1.737 0.582
C 0.103 -1.332 0.584
C 1.547 -0.176 -1.856
C 0.303 -1.030 -1.911
C -0.575 -1.199 1.781
C -1.759 -0.399 -0.587
H -2.230 -0.079 -1.509
C -3.750 -0.017 3.070
H 0.708 2.395 1.411
H 4.385 -0.212 -1.007
H -3.455 0.164 0.597
C 1.296 1.285 -1.521
H -0.126 -1.503 2.716
H 4.567 -0.303 -2.756
O 0.496 2.282 0.474
C -1.863 -0.656 1.801
C -0.480 -0.932 -0.625
C 3.907 0.025 -1.956
H -4.446 -0.623 2.490
H 3.795 1.109 -2.007
O -2.444 -0.555 3.026
H 0.283 1.567 -1.798
N 2.673 -0.729 -2.047
H 0.616 -2.054 -2.112
H -0.326 -0.696 -2.739
O 2.452 1.196 0.590
H -4.044 -0.025 4.114
H -3.766 1.008 2.695

Bonds of each atom but hydrogen, with their lengths:
C1: C9 1.396, H14 1.079, C19 1.390
C3: C15 1.510, O18 1.345, O29 1.202
C5: H4 1.083, C8 1.382, C20 1.401
C6: C7 1.510, C15 1.520, N26 1.269
C7: C6 1.510, C20 1.509, H27 1.089, H28 1.092
C8: C5 1.382, H16 1.081, C19 1.398
C9: C1 1.396, H10 1.084, C20 1.386
C11: H22 1.090, O24 1.413, H30 1.085, H31 1.092
C15: H2 1.090, C3 1.510, C6 1.520, H25 1.087
O18: C3 1.345, H12 0.967
C19: C1 1.390, C8 1.398, O24 1.360
C20: C5 1.401, C7 1.509, C9 1.386
C21: H13 1.089, H17 1.088, H23 1.091, N26 1.449
O24: C11 1.413, C19 1.360
N26: C6 1.269, C21 1.449
O29: C3 1.202

Double bonds: C3=O29, C6=N26
Aromatic bonds: C1:C9, C1:C19, C5:C8, C5:C20, C8:C19, C9:C20

SMILES: C/N=C(\CC(=O)O)Cc1ccc(OC)cc1

Atoms in the order of the SMILES: C21, N26, C6, C15, C3, O29, O18, C7, C20, C5, C8, C19, O24, C11, C1, C9

---

21
C8H9NOS2
C 2.893 -1.371 -3.013
C 1.744 -1.023 -3.669
H -4.027 2.687 2.214
C -0.177 -0.254 0.515
C 1.500 -0.865 -1.216
H 1.779 -0.911 0.908
S -2.966 0.650 1.742
H 1.568 -1.002 -4.731
C 2.752 -1.281 -1.607
C -3.113 2.228 2.584
C -0.470 -0.129 1.931
H 3.796 -1.676 -3.517
N -1.538 0.255 2.535
H -2.247 2.829 2.311
H 3.535 -1.510 -0.899
O -2.816 0.982 0.312
H -0.942 0.003 -0.203
C 1.046 -0.679 0.141
S 0.494 -0.586 -2.588
H -3.160 2.065 3.656
H 0.348 -0.410 2.595

Bonds of each atom but hydrogen, with their lengths:
C1: C2 1.368, C9 1.416, H12 1.078
C2: C1 1.368, H8 1.077, S19 1.709
C4: C11 1.451, H17 1.080, C18 1.348
C5: C9 1.376, C18 1.443, S19 1.724
S7: C10 1.795, N13 1.680, O16 1.476
C9: C1 1.416, C5 1.376, H15 1.080
C10: H3 1.088, S7 1.795, H14 1.089, H20 1.085
C11: C4 1.451, N13 1.286, H21 1.090
N13: S7 1.680, C11 1.286
O16: S7 1.476
C18: C4 1.348, C5 1.443, H6 1.086
S19: C2 1.709, C5 1.724

Double bonds: C4=C18, S7=O16, C11=N13
Aromatic bonds: C1:C2, C1:C9, C2:S19, C5:C9, C5:S19

SMILES: C[S@@](=O)/N=C\C=C\c1cccs1

Atoms in the order of the SMILES: C10, S7, O16, N13, C11, C4, C18, C5, C9, C1, C2, S19

---

12
C3H5BO2S
H 1.129 -1.343 -0.933
O -1.775 -0.469 0.402
C 1.267 1.140 1.139
H -2.460 -2.005 -1.318
H -1.285 0.138 0.965
B -1.015 -0.919 -0.629
S 1.715 2.050 2.493
H 0.562 0.053 -1.805
O -1.549 -1.788 -1.527
C 0.489 -0.463 -0.844
C 0.967 0.411 0.220
H 1.955 3.194 1.840

Bonds of each atom but hydrogen, with their lengths:
O2: H5 0.962, B6 1.358
C3: S7 1.692, C11 1.211
B6: O2 1.358, O9 1.359, C10 1.586
S7: C3 1.692, H12 1.339
O9: H4 0.960, B6 1.359
C10: H1 1.092, B6 1.586, H8 1.093, C11 1.458
C11: C3 1.211, C10 1.458

Triple bond: C3#C11

SMILES: OB(O)CC#CS

Atoms in the order of the SMILES: O9, B6, O2, C10, C11, C3, S7

---

19
C5H10N2OS
C -0.553 0.380 -2.157
C -0.150 -0.600 -1.068
H -1.419 0.966 -1.845
H 0.262 1.063 -2.392
H 1.066 2.280 3.278
H -0.211 1.072 0.283
C 1.058 -0.272 1.047
N 1.270 0.609 2.120
H 0.743 -1.149 -1.366
O -0.094 2.389 1.621
S 1.870 -1.719 1.050
C 0.709 1.830 2.343
H 1.921 0.251 2.799
N 0.214 0.165 0.120
C -1.260 -1.591 -0.749
H -0.953 -2.256 0.054
H -1.488 -2.192 -1.629
H -2.164 -1.062 -0.448
H -0.824 -0.162 -3.061

Bonds of each atom but hydrogen, with their lengths:
C1: C2 1.519, H3 1.091, H4 1.089, H19 1.088
C2: C1 1.519, H9 1.090, N14 1.459, C15 1.522
C7: N8 1.404, S11 1.659, N14 1.328
N8: C7 1.404, C12 1.362, H13 1.006
O10: C12 1.216
S11: C7 1.659
C12: H5 1.097, N8 1.362, O10 1.216
N14: C2 1.459, H6 1.015, C7 1.328
C15: C2 1.522, H16 1.087, H17 1.090, H18 1.090

Double bonds: C7=S11, O10=C12

SMILES: CC(C)NC(=S)NC=O

Atoms in the order of the SMILES: C1, C2, C15, N14, C7, S11, N8, C12, O10

---

16
C4H7FO3S
H -0.796 -1.964 -0.752
O -1.734 0.119 0.696
H -0.350 2.402 -0.916
H 0.100 -0.642 -1.577
H 0.403 -2.334 -2.030
C -0.834 0.880 0.499
H 1.578 -0.533 1.954
H -0.599 2.986 0.741
F -2.263 2.572 -0.311
O 2.656 -1.131 -0.629
C 0.787 -0.667 1.220
H -0.090 -1.141 1.659
C -0.959 2.293 -0.019
O 0.474 0.618 0.704
C 0.144 -1.666 -1.213
S 1.482 -1.794 -0.025

Bonds of each atom but hydrogen, with their lengths:
O2: C6 1.195
C6: O2 1.195, C13 1.510, O14 1.350
F9: C13 1.365
O10: S16 1.477
C11: H7 1.087, H12 1.089, O14 1.420, S16 1.817
C13: H3 1.090, C6 1.510, H8 1.090, F9 1.365
O14: C6 1.350, C11 1.420
C15: H1 1.089, H4 1.088, H5 1.087, S16 1.794
S16: O10 1.477, C11 1.817, C15 1.794

Double bonds: O2=C6, O10=S16

SMILES: C[S@@](=O)COC(=O)CF

Atoms in the order of the SMILES: C15, S16, O10, C11, O14, C6, O2, C13, F9

---

20
C8H10O2
C -0.906 1.229 -0.718
C -1.560 -1.788 -0.355
C 0.620 1.425 -0.855
H -1.298 0.632 -1.540
C -1.579 -2.520 -1.312
O 1.762 0.304 2.213
O 3.109 -0.008 0.450
H -1.521 2.115 -0.583
H -1.107 -1.412 1.653
H 1.055 1.409 -1.850
H 0.884 -0.730 -0.622
H 0.961 2.311 -0.323
H -1.611 -3.178 -2.145
H -2.514 -0.561 1.044
C -0.638 0.349 0.522
C -1.501 -0.877 0.788
C 1.898 0.154 1.026
H -0.607 0.961 1.424
H 3.754 0.031 1.167
C 0.798 0.151 0.014

Bonds of each atom but hydrogen, with their lengths:
C1: C3 1.545, H4 1.089, H8 1.087, C15 1.544
C2: C5 1.205, C16 1.463
C3: C1 1.545, H10 1.086, H12 1.088, C20 1.552
C5: C2 1.205, H13 1.062
O6: C17 1.204
O7: C17 1.351, H19 0.965
C15: C1 1.544, C16 1.523, H18 1.090, C20 1.536
C16: C2 1.463, H9 1.091, H14 1.092, C15 1.523
C17: O6 1.204, O7 1.351, C20 1.495
C20: C3 1.552, H11 1.090, C15 1.536, C17 1.495

Double bond: O6=C17
Triple bond: C2#C5

SMILES: C#CC[C@@H]1CC[C@H]1C(=O)O

Atoms in the order of the SMILES: C5, C2, C16, C15, C1, C3, C20, C17, O6, O7